Calculated positions (Å) and forces (eV/Å, ±0.009), distorted molecules. Atoms in the order of the SMILES, hydrogens last

## CC(C)/C=C\Oc1ccccc1

Energy above the relaxed shape: 1.10 eV

{"atoms": ["C", "C", "C", "C", "C", "O", "C", "C", "C", "C", "C", "C", "H", "H", "H", "H", "H", "H", "H", "H", "H", "H", "H", "H", "H", "H"],
 "positions": [[-2.86, 1.28, 1.91], [-1.63, 0.46, 1.97], [-1.51, -0.5, 3.08], [-0.41, 1.1, 1.53], [0.29, 1.08, 0.4], [-0.13, 0.36, -0.69], [0.84, -0.17, -1.5], [2.12, -0.48, -1.05], [3.03, -1.04, -1.94], [2.67, -1.31, -3.25], [1.38, -1.01, -3.68], [0.46, -0.44, -2.81], [-3.77, 0.72, 2.11], [-2.71, 1.98, 2.73], [-2.99, 1.85, 1.0], [-1.83, -0.34, 0.96], [-1.32, 0.15, 3.93], [-2.42, -1.06, 3.28], [-0.69, -1.2, 3.0], [-0.04, 1.76, 2.32], [1.2, 1.66, 0.25], [2.39, -0.3, -0.02], [4.03, -1.27, -1.6], [3.38, -1.74, -3.94], [1.08, -1.22, -4.7], [-0.54, -0.2, -3.13]],
 "forces": [[-0.47, 1.41, 1.16], [-1.52, -5.45, -6.88], [0.32, 0.38, 1.89], [1.09, 1.51, 1.19], [-0.38, -0.33, -0.15], [0.02, 0.06, 0.04], [0.03, 0.01, 0.0], [-0.02, -0.01, -0.03], [0.01, -0.01, 0.0], [-0.01, 0.01, 0.01], [0.01, 0.0, -0.04], [-0.02, -0.01, 0.0], [0.2, -0.14, 0.01], [-0.65, 0.56, 0.11], [0.23, -0.14, 0.01], [0.47, 1.86, 2.31], [0.09, -0.41, 0.75], [-0.02, 0.17, -0.19], [0.0, 0.18, -0.21], [0.61, 0.36, -0.13], [-0.03, -0.01, 0.08], [0.01, 0.0, 0.02], [0.0, 0.0, 0.0], [0.01, -0.01, 0.0], [0.0, 0.01, 0.03], [0.0, 0.0, 0.0]]}

Bond to hydrogen, length, relaxed length, force on H away from its neighbour:
C1–H13 1.09 1.09 -0.09
C1–H14 1.09 1.09 0.35
C1–H15 1.08 1.08 -0.11
C2–H16 1.30 1.09 -3.00
C3–H17 1.09 1.09 0.36
C3–H18 1.09 1.09 -0.11
C3–H19 1.08 1.08 -0.10
C4–H20 1.09 1.09 0.33
C5–H21 1.09 1.09 -0.04
C8–H22 1.08 1.08 0.02
C9–H23 1.08 1.08 0.00
C10–H24 1.08 1.08 0.01
C11–H25 1.08 1.08 -0.03
C12–H26 1.08 1.08 0.00

## O=[N+]([O-])c1ccc(-c2cc(Br)[nH]n2)cc1

Energy above the relaxed shape: 0.41 eV

{"atoms": ["O", "N", "O", "C", "C", "C", "C", "C", "C", "C", "Br", "N", "N", "C", "C", "H", "H", "H", "H", "H", "H"],
 "positions": [[-2.44, 3.36, -2.29], [-2.82, 2.25, -1.92], [-3.94, 1.84, -2.04], [-1.83, 1.38, -1.23], [-2.2, 0.13, -0.74], [-1.23, -0.61, -0.07], [0.07, -0.16, 0.06], [1.04, -0.94, 0.79], [2.4, -0.72, 1.04], [2.86, -1.82, 1.67], [4.52, -2.2, 2.41], [1.83, -2.68, 1.76], [0.72, -2.17, 1.21], [0.41, 1.15, -0.43], [-0.53, 1.91, -1.05], [-3.24, -0.17, -0.89], [-1.54, -1.54, 0.27], [2.97, 0.23, 0.84], [1.82, -3.58, 2.26], [1.37, 1.47, -0.32], [-0.27, 2.89, -1.45]],
 "forces": [[0.04, -0.12, -0.03], [1.36, 0.18, 0.51], [-1.26, -0.59, -0.18], [0.7, 0.65, 0.13], [-0.3, 1.32, -0.64], [-0.03, 1.02, -0.9], [-0.34, 1.89, -0.24], [0.41, -1.39, -0.18], [1.42, 2.84, -0.44], [0.37, -0.22, 0.43], [0.07, -0.03, -0.03], [-0.32, -0.83, 0.31], [-0.74, -0.55, 0.41], [-1.94, -2.97, 0.67], [-1.04, 0.45, -0.86], [0.43, -0.21, 0.19], [-0.16, -1.75, 0.87], [-0.64, -1.32, 0.23], [-0.06, 0.9, -0.63], [2.36, 1.0, 0.26], [-0.32, -0.28, 0.12]]}

Bond to hydrogen, length, relaxed length, force on H away from its neighbour:
C5–H16 1.09 1.08 -0.38
C6–H17 1.04 1.08 1.90
C9–H18 1.13 1.08 -1.48
N12–H19 1.03 1.00 -1.09
C14–H20 1.02 1.08 2.57
C15–H21 1.09 1.08 -0.37

## O=P(O)(O)O/C=C\CCO

Energy above the relaxed shape: 6.14 eV

{"atoms": ["O", "P", "O", "O", "O", "C", "C", "C", "C", "O", "H", "H", "H", "H", "H", "H", "H", "H", "H"],
 "positions": [[0.75, 0.13, -3.44], [-0.03, 0.55, -2.31], [-1.05, 1.99, -2.5], [-1.23, -0.47, -1.85], [0.8, 0.84, -1.07], [1.56, -0.06, -0.46], [1.47, -0.52, 0.89], [0.36, 0.22, 1.76], [-0.82, -0.72, 1.82], [-1.55, -0.89, 0.8], [-0.48, 2.32, -3.25], [-1.21, -0.52, -0.75], [2.22, -0.46, -1.19], [2.05, -1.05, 1.13], [0.18, 1.16, 1.52], [0.83, 0.34, 2.57], [-1.22, -0.31, 2.75], [-0.51, -1.68, 2.32], [-2.33, -1.28, 0.83]],
 "forces": [[0.14, 0.3, -0.69], [-6.37, -0.06, -1.04], [4.35, -2.65, -1.14], [2.26, 1.17, 3.1], [-0.9, 2.83, 2.36], [1.44, -3.39, 3.94], [-15.26, 17.23, -10.74], [0.24, -7.18, -6.74], [3.76, -0.04, 8.75], [2.84, 3.18, -6.42], [-1.34, 0.4, 0.86], [-0.28, -0.04, -3.52], [0.98, -0.78, -0.03], [13.78, -13.13, 6.44], [-1.27, 4.32, -2.33], [2.89, 0.17, 7.48], [-1.93, 0.41, -0.2], [0.46, 0.23, -1.01], [-5.8, -2.97, 0.94]]}

Bond to hydrogen, length, relaxed length, force on H away from its neighbour:
O3–H11 1.00 0.96 -1.28
O4–H12 1.10 0.98 -3.52
C6–H13 1.06 1.08 0.92
C7–H14 0.82 1.08 20.08
C8–H15 0.99 1.09 4.91
C8–H16 0.94 1.09 7.88
C9–H17 1.09 1.09 0.69
C9–H18 1.13 1.09 -0.52
O10–H19 0.87 0.96 6.54

## CCNC(=O)NN

Energy above the relaxed shape: 2.07 eV

{"atoms": ["C", "C", "N", "C", "O", "N", "N", "H", "H", "H", "H", "H", "H", "H", "H", "H"],
 "positions": [[-1.55, 1.04, 1.39], [-1.69, 0.12, 0.29], [-0.62, -0.63, -0.2], [0.62, -0.17, -0.54], [0.87, 0.98, -0.83], [1.6, -1.16, -0.54], [2.85, -0.83, -1.12], [-0.61, 1.58, 1.44], [-1.59, 0.32, 2.21], [-2.37, 1.75, 1.53], [-2.63, -0.2, -0.02], [-1.65, 1.06, -0.76], [-0.64, -1.48, 0.34], [1.28, -2.06, -0.86], [2.69, -0.03, -1.73], [3.44, -0.5, -0.37]],
 "forces": [[0.21, -0.52, 2.91], [0.82, 6.77, -7.3], [0.19, -2.72, 1.45], [0.1, 0.74, 0.01], [-0.07, -0.18, 0.1], [-0.11, -0.04, -0.04], [-0.05, 0.02, -0.02], [0.0, -0.18, -0.29], [0.16, 0.61, 1.22], [-0.06, -0.25, -0.3], [-1.66, -1.41, 0.26], [-0.48, -2.08, 2.32], [0.95, -0.74, -0.33], [0.0, -0.02, 0.03], [0.01, 0.0, -0.02], [-0.01, 0.0, 0.0]]}

Bond to hydrogen, length, relaxed length, force on H away from its neighbour:
C1–H8 1.09 1.09 -0.10
C1–H9 1.09 1.09 0.51
C1–H10 1.09 1.09 -0.16
C2–H11 1.04 1.09 1.86
C2–H12 1.41 1.08 -3.13
N3–H13 1.01 1.01 0.43
N6–H14 1.01 1.01 0.01
N7–H15 1.02 1.02 0.01
N7–H16 1.01 1.01 -0.01